Computed reaction energies (gas phase, 298.15 K, ±3 kJ/mol)

reaction: reaction enthalpy (kJ/mol); Gibbs energy of reaction (kJ/mol)
COP(=O)(OC)OCCCC(C)=O + methylamine, CN -> CN=C(C)CCCOP(=O)(OC)OC + water, O: 2.5; 11.3
COP(=O)(OC)OCCCC(C)=O + methanol, CO -> COC(C)(O)CCCOP(=O)(OC)OC: -28.1; 27.2
COP(=O)(OC)OCCCC(C)=O + water, O -> CC(=O)CCCO + COP(=O)(O)OC: 15.0; 5.8
COP(=O)(OC)OCCCC(C)=O + hydroxylamine, NO -> COP(=O)(OC)OCCCC(C)=NO + water, O: -40.3; -32.3
COP(=O)(OC)OCCCC(C)=O + water, O -> COP(=O)(OC)OCCCC(C)(O)O: -25.3; 28.5
COP(=O)(OC)OCCCC(C)=O + methane, C -> acetone, CC(C)=O + CCCOP(=O)(OC)OC: 18.6; 3.9
COP(=O)(OC)OCCCC(C)=O + chlorine, ClCl -> COP(=O)(OC)OCCCC(=O)CCl + hydrogen chloride, Cl: -107.1; -99.9
COP(=O)(OC)OCCCC(C)=O + hydrogen cyanide, C#N -> COP(=O)(OC)OCCCC(C)(O)C#N: -38.0; 13.3
O=C(F)C(=O)Oc1ccccc1 + chlorine, ClCl -> O=C(F)C(=O)Oc1ccccc1Cl + hydrogen chloride, Cl: -116.3; -112.8
O=C(F)C(=O)Oc1ccccc1 + water, O -> O=C(O)C(=O)F + phenol, Oc1ccccc1: -7.4; -11.2
O=C(F)C(=O)Oc1ccccc1 + methane, C -> phenyl acetate, CC(=O)Oc1ccccc1 + O=CF: -21.3; -31.6
O=C(F)C(=O)Oc1ccccc1 + nitric acid, O[N+](=O)[O-] -> O=C(F)C(=O)Oc1cccc([N+](=O)[O-])c1 + water, O: -119.1; -111.8
O=C(F)C(=O)Oc1ccccc1 + methane, C -> CC(=O)F + O=COc1ccccc1: -25.4; -34.4
O=C(F)C(=O)Oc1ccccc1 + chlorine, ClCl -> O=C(F)C(=O)Oc1cccc(Cl)c1 + hydrogen chloride, Cl: -118.4; -115.5
O=C(F)C(=O)Oc1ccccc1 + nitric acid, O[N+](=O)[O-] -> O=C(F)C(=O)Oc1ccccc1[N+](=O)[O-] + water, O: -104.7; -96.2
C=CC1CC(C(N)=O)CCC1CN + hydrogen chloride, Cl -> NCC1CCC(C(N)=O)CC1CCCl: -60.8; -13.1
C=CC1CC(C(N)=O)CCC1CN + methane, C -> C=CC1CC(C)CCC1CN + formamide, NC=O: 38.7; 33.2
C=CC1CC(C(N)=O)CCC1CN + water, O -> NCC1CCC(C(N)=O)CC1CCO: -15.6; 31.1
C=CC1CC(C(N)=O)CCC1CN + hydrogen bromide, Br -> NCC1CCC(C(N)=O)CC1CCBr: -69.3; -15.9
C=CC1CC(C(N)=O)CCC1CN + hydrogen, [H][H] -> CCC1CC(C(N)=O)CCC1CN: -118.7; -81.5
C=CC1CC(C(N)=O)CCC1CN + 1,3-butadiene, C=CC=C -> NCC1CCC(C(N)=O)CC1C1CC=CCC1: -154.9; -91.0
C=CC1CC(C(N)=O)CCC1CN + chlorine, ClCl -> C=CC1CC(C(N)=O)C(Cl)CC1CN + hydrogen chloride, Cl: -133.7; -127.2
C=CC1CC(C(N)=O)CCC1CN + water, O -> C=CC1CC(C(=O)O)CCC1CN + ammonia, N: 3.0; 8.0
CC(=O)Oc1cocc1S + nitric acid, O[N+](=O)[O-] -> CC(=O)Oc1c(S)coc1[N+](=O)[O-] + water, O: -97.6; -92.5
CC(=O)Oc1cocc1S + chlorine, ClCl -> CC(=O)Oc1c(S)coc1Cl + hydrogen chloride, Cl: -108.9; -107.5
CC(=O)Oc1cocc1S + chlorine, ClCl -> CC(=O)Oc1coc(Cl)c1S + hydrogen chloride, Cl: -109.7; -109.8
CC(=O)Oc1cocc1S + chlorine, ClCl -> O=C(CCl)Oc1cocc1S + hydrogen chloride, Cl: -92.4; -90.4
CC(=O)Oc1cocc1S + methane, C -> ethane, CC + O=COc1cocc1S: 43.5; 40.7
CC(=O)Oc1cocc1S + water, O -> acetic acid, CC(=O)O + Oc1cocc1S: -6.9; -13.1
CC(=O)Oc1cocc1S + nitric acid, O[N+](=O)[O-] -> CC(=O)Oc1coc([N+](=O)[O-])c1S + water, O: -111.4; -104.7